Computed reaction thermochemistry (isolated molecules, 298.15 K, machine-learned potential, ±0.03 eV)

reaction	type	ΔH (eV)	Gibbs energy of reaction (eV)	log10 K
NC(=O)CCC(Br)C(F)(F)F + N = NC(=O)CCC(N)C(F)(F)F + Br	exchange of bromine for amino	0.005	0.023	-0.4
NC(=O)CCC(Br)C(F)(F)F + ClCl = NC(=O)CC(Cl)C(Br)C(F)(F)F + Cl	chlorination of a saturated carbon	-1.078	-1.047	17.7
NC(=O)CCC(Br)C(F)(F)F + O = N + O=C(O)CCC(Br)C(F)(F)F	hydrolysis of the C(=O)-N bond	0.053	0.072	-1.2
NC(=O)CCC(Br)C(F)(F)F = NC(=O)CC=CC(F)(F)F + Br	loss of hydrogen bromide	0.740	0.243	-4.1
CC(=O)CC[N+](=O)[O-] + NO = CC(CC[N+](=O)[O-])=NO + O	oxime formation	-0.426	-0.338	5.7
CC(=O)CC[N+](=O)[O-] + C#N = CC(O)(C#N)CC[N+](=O)[O-]	addition of hydrogen cyanide to the carbonyl group	-0.358	0.128	-2.2
CC(=O)CC[N+](=O)[O-] + 3 [H][H] = CC(=O)CCN + 2 O	reduction of the nitro group with hydrogen	-4.484	-4.346	73.5
CC(=O)CC[N+](=O)[O-] + C = CCC(C)=O + C[N+](=O)[O-]	exchange of groups with methane	0.210	0.065	-1.1
CN(C)c1cocc1CO + ClCl = CN(C)c1coc(Cl)c1CO + Cl	chlorination of the aromatic ring	-1.191	-1.186	20.0
CN(C)c1cocc1CO = CN(C)c1cocc1C=O + [H][H]	loss of hydrogen from the alcohol	0.659	0.281	-4.8
CN(C)c1cocc1CO + O[N+](=O)[O-] = CN(C)c1c(CO)coc1[N+](=O)[O-] + O	nitration of the aromatic ring with nitric acid	-1.030	-0.978	16.5
CN(C)c1cocc1CO + ClCl = CN(C)c1cocc1C(O)Cl + Cl	chlorination of a saturated carbon	-1.478	-1.445	24.4
NCc1cccc(CCS)c1 + O[N+](=O)[O-] = NCc1cccc(CCS)c1[N+](=O)[O-] + O	nitration of the aromatic ring with nitric acid	-1.213	-1.118	18.9
NCc1cccc(CCS)c1 + ClCl = NCc1ccc(Cl)c(CCS)c1 + Cl	chlorination of the aromatic ring	-1.300	-1.269	21.4
NCc1cccc(CCS)c1 + ClCl = NCc1cccc(CC(S)Cl)c1 + Cl	chlorination of a saturated carbon	-1.213	-1.169	19.8
NCc1cccc(CCS)c1 + O[N+](=O)[O-] = NCc1cc(CCS)cc([N+](=O)[O-])c1 + O	nitration of the aromatic ring with nitric acid	-1.339	-1.271	21.5
C#Cc1cc2cccc(CN)c2[nH]1 + O[N+](=O)[O-] = C#Cc1[nH]c2c(CN)cccc2c1[N+](=O)[O-] + O	nitration of the aromatic ring with nitric acid	-1.261	-1.197	20.2
C#Cc1cc2cccc(CN)c2[nH]1 + O[N+](=O)[O-] = C#Cc1cc2ccc([N+](=O)[O-])c(CN)c2[nH]1 + O	nitration of the aromatic ring with nitric acid	-1.257	-1.187	20.1
C#Cc1cc2cccc(CN)c2[nH]1 + ClCl = C#Cc1[nH]c2c(CN)cccc2c1Cl + Cl	chlorination of the aromatic ring	-1.195	-1.179	19.9
C#Cc1cc2cccc(CN)c2[nH]1 + C = C#Cc1cc2cccc(C)c2[nH]1 + CN	exchange of groups with methane	0.297	0.181	-3.1
CC(C)CC(=O)O + C = CCC(C)C + O=CO	exchange of groups with methane	0.457	0.375	-6.3
CC(C)CC(=O)O + C = CC(=O)O + CC(C)C	exchange of groups with methane	0.110	0.032	-0.5
CC(C)CC(=O)O + CO = COC(=O)CC(C)C + O	esterification with methanol	-0.209	-0.156	2.6
CC(C)CC(=O)O + ClCl = CC(CCl)CC(=O)O + Cl	chlorination of a saturated carbon	-1.266	-1.236	20.9